Conformers of C=C[C@@H](CC(=O)O)C[C@@H](C=C)c1ccc(N)cc1, computed (gas phase, atoms numbered as in the SMILES, hydrogens last, ±0.1 kcal/mol)

conformer: shape, relative energy (kcal/mol)
- 1: C1-C2-C3-C4 111°; C2-C3-C4-C5 -68°; C3-C4-C5-O6 -38°; C4-C5-O7-H25 178°; C2-C3-C8-C9 65°, 0.00
- 2: C1-C2-C3-C4 110°; C2-C3-C4-C5 -63°; C3-C4-C5-O6 -49°; C4-C5-O7-H25 179°; C2-C3-C8-C9 177°, 0.13
- 3: C1-C2-C3-C4 119°; C2-C3-C4-C5 -157°; C3-C4-C5-O6 -120°; C4-C5-O7-H25 -176°; C2-C3-C8-C9 179°, 0.15
- 4: C1-C2-C3-C4 127°; C2-C3-C4-C5 -172°; C3-C4-C5-O6 9°; C4-C5-O7-H25 -178°; C2-C3-C8-C9 -50°, 0.42
- 5: C1-C2-C3-C4 116°; C2-C3-C4-C5 67°; C3-C4-C5-O6 88°; C4-C5-O7-H25 179°; C2-C3-C8-C9 68°, 1.02